Calculated positions (Å) and forces (kJ/mol/Å, ±0.9), distorted molecules. Atoms in the order of the SMILES, hydrogens last

CC(C)CNC(=O)[C@@H](N)CC(=O)O

Energy above the relaxed shape: 257.4 kJ/mol

29
positions, forces
C -2.765 -1.468 -1.929 607.6 -614.7 -293.8
C -1.393 -1.135 -1.309 -103.0 471.3 -249.9
C -0.281 -1.737 -2.014 224.2 -381.1 127.4
C -1.390 -1.313 0.120 150.4 62.0 132.1
N -0.185 -0.885 0.808 3.2 277.6 73.1
C -0.018 0.415 1.232 -317.8 -7.5 -167.8
O -0.941 1.278 1.134 111.5 -152.1 17.7
C 1.263 0.805 1.810 233.1 -34.5 182.2
N 2.404 -0.109 1.253 -574.5 -279.1 731.4
C 1.521 2.358 1.777 60.2 -207.1 -359.2
C 1.703 2.772 0.259 -270.4 -67.7 252.1
O 2.762 2.848 -0.255 115.4 32.2 -96.6
O 0.514 2.938 -0.361 100.4 37.8 -104.8
H -2.816 -2.648 -1.742 -40.4 212.4 -38.2
H -3.496 -1.049 -1.486 -504.3 301.2 272.1
H -2.738 -1.396 -3.045 -20.1 34.7 103.8
H -1.213 0.005 -1.499 -54.8 -139.8 41.4
H 0.725 -1.468 -1.644 -52.2 30.9 -2.4
H -0.274 -2.889 -1.852 -19.7 143.3 -31.1
H -0.269 -1.608 -3.047 -21.1 43.7 -169.0
H -2.197 -0.865 0.602 -134.8 96.6 62.5
H -1.447 -2.310 0.314 -35.0 -300.0 62.2
H 0.659 -1.400 0.845 60.8 -73.4 -16.7
H 1.138 0.620 2.932 38.4 -27.2 -132.4
H 3.111 0.015 1.915 129.7 -36.2 149.7
H 2.740 0.336 0.580 325.3 456.2 -786.5
H 0.725 2.828 2.228 -169.9 107.9 84.5
H 2.426 2.592 2.231 147.3 18.4 99.2
H -0.225 2.530 0.118 10.4 -6.3 57.3

CC(C)(C)[C@@H](N)C(=O)NCC(=O)O

Energy above the relaxed shape: 237.5 kJ/mol

29
positions, forces
C 1.305 0.769 0.848 286.1 -298.3 197.5
C -0.094 0.951 1.173 -355.5 -162.9 61.5
C -0.358 2.327 1.703 -301.0 191.2 -489.2
C -0.641 -0.091 2.267 405.3 163.0 10.9
C -1.027 0.668 -0.045 -71.2 217.0 -193.8
N -0.751 1.736 -1.219 153.6 -108.8 422.7
C -0.749 -0.604 -0.680 136.7 -695.0 -231.5
O -1.194 -1.782 -0.235 135.2 481.3 -143.4
N 0.119 -0.673 -1.895 -371.4 10.7 509.7
C 0.456 -1.966 -2.420 203.6 201.9 -97.4
C 1.540 -2.746 -1.661 -360.4 -73.1 163.3
O 2.533 -3.138 -2.151 164.9 -14.3 -28.8
O 1.080 -3.162 -0.415 7.4 51.8 -68.5
H 1.604 -0.326 0.648 -69.6 138.8 10.9
H 1.669 1.329 0.048 39.5 110.6 -121.9
H 1.920 0.993 1.769 -49.3 6.9 -91.7
H 0.059 2.510 2.579 201.7 59.3 386.4
H 0.008 3.153 0.971 -25.8 -129.8 112.3
H -1.467 2.576 1.802 116.4 -60.8 -3.4
H -0.015 0.104 3.166 -36.0 -8.9 -29.8
H -0.470 -1.112 2.035 -14.6 -74.8 -57.1
H -1.606 0.128 2.528 -243.6 34.1 38.0
H -2.133 0.617 0.240 140.4 38.4 -9.3
H -0.897 2.582 -0.691 1.0 54.1 -42.4
H -1.460 1.662 -1.861 -208.0 -23.3 -174.7
H 0.542 0.203 -2.089 58.3 44.2 -53.5
H -0.420 -2.523 -2.594 -91.5 -84.2 10.2
H 0.881 -1.658 -3.375 12.9 -74.4 -26.2
H 0.122 -2.869 -0.245 134.7 5.1 -61.0